Calculated geometry (isolated molecules, Å, at the energy minimum):

**CC(C)c1cc2sc(C[N+](=O)[O-])c(NN)c2nn1, C10H13N5O2S**

31
C10H13N5O2S
H -0.5272 1.5437 2.4510
H 0.6499 0.0705 -4.0652
H 0.4267 0.5535 4.3288
H 1.6199 2.7452 -2.9706
N 0.4066 -2.5779 4.1071
H -1.6071 1.1135 -4.0456
C -0.8117 -2.4932 3.2086
N -0.5338 0.3070 4.1149
C 0.4899 0.9819 -3.4838
O 1.4709 -2.1498 3.7021
H -1.0577 -3.5305 2.9899
C -0.3199 0.0422 0.4747
C -0.7085 1.7297 -4.0646
H 1.9604 2.1138 -4.5888
H -1.5804 -2.0706 3.8444
H -0.5099 2.0160 -5.0970
H 2.6166 1.3011 -3.1634
H 0.3276 -1.5621 -2.4354
C -0.5914 -0.3422 1.8380
C 0.1550 -0.7856 -1.7034
C 0.2091 0.5581 -2.0635
H -0.8991 2.6306 -3.4835
C 1.7527 1.8369 -3.5557
N 0.0216 1.5676 -1.1892
H -1.1457 0.8404 4.7151
N -0.2422 1.3134 0.0779
S -0.2406 -2.5398 0.4820
O 0.2164 -3.0981 5.1931
C -0.5851 -1.6976 1.9832
C -0.1177 -1.0565 -0.3752
N -0.8450 0.6387 2.7741

Rotational constants (GHz): 0.989, 0.191, 0.175

**CC(C)c1cc[nH]c1/C=N/O, C8H12N2O**

23
C8H12N2O
H -0.8225 -1.4980 -2.1451
C -0.5002 0.7597 1.9494
H 2.1864 -1.6058 -0.0512
C 2.1386 -0.9836 -0.9437
H 0.4671 1.2517 1.9682
C -2.2010 -1.3030 -0.4626
C -1.0378 -1.1007 -1.1680
C -0.1880 -0.2813 -0.3742
H 1.5694 0.8004 0.0814
C -0.8789 -0.0157 0.7966
N -1.3039 0.8649 2.9410
H -1.4163 1.6679 4.6205
H 3.1437 -0.6309 -1.1762
H 0.4866 1.9259 -1.8533
H -2.7824 -0.6047 1.4555
C 1.1465 1.0711 -1.9939
O -0.7349 1.6631 3.9453
H 0.7790 0.4997 -2.8470
H 1.8008 -1.6088 -1.7711
N -2.0966 -0.6430 0.7240
C 1.1859 0.1942 -0.7430
H 2.1437 1.4382 -2.2385
H -3.0850 -1.8612 -0.7140

Rotational constants (GHz): 1.590, 0.712, 0.549